Reaction thermochemistry, computed (isolated molecules, 298.15 K, ±3 kJ/mol)

reaction: heat of reaction (kJ/mol), ΔG (kJ/mol)
- COC1CC(NC(C)=O)(N(C)C)OCO1 + chlorine (ClCl) → COC1OCOC(NC(C)=O)(N(C)C)C1Cl + hydrogen chloride (Cl): -99, -99
- COC1CC(NC(C)=O)(N(C)C)OCO1 + chlorine (ClCl) → COC1CC(NC(C)=O)(N(C)CCl)OCO1 + hydrogen chloride (Cl): -129, -129
- COC1CC(NC(C)=O)(N(C)C)OCO1 + water (O) → acetic acid (CC(=O)O) + COC1CC(N)(N(C)C)OCO1: 8, 1
- COC1CC(NC(C)=O)(N(C)C)OCO1 + methane (C) → ethane (CC) + COC1CC(NC=O)(N(C)C)OCO1: 43, 40
- C[N+]([O-])=CC(C)(C)C + methane (C) → C=[N+](C)[O-] + neopentane (CC(C)(C)C): 25, 23
- C[N+]([O-])=CC(C)(C)C + chlorine (ClCl) → CC(C)(C)C=[N+]([O-])CCl + hydrogen chloride (Cl): -103, -101
- C[N+]([O-])=CC(C)(C)C + chlorine (ClCl) → C[N+]([O-])=CC(C)(C)CCl + hydrogen chloride (Cl): -124, -122
- C[N+]([O-])=CC(C)(C)C + methane (C) → isobutane (CC(C)C) + CC=[N+](C)[O-]: 13, 3
- COP(=O)(OC)OCC(O)CSC + water (O) → methanol (CO) + COP(=O)(O)OCC(O)CSC: 14, 11
- COP(=O)(OC)OCC(O)CSC + chlorine (ClCl) → COP(=O)(OC)OC(Cl)C(O)CSC + hydrogen chloride (Cl): -118, -115
- COP(=O)(OC)OCC(O)CSC → COP(=O)(OC)OCC(=O)CSC + hydrogen ([H][H]): 82, 42
- COP(=O)(OC)OCC(O)CSC + hydrogen peroxide (OO) → COP(=O)(OC)OCC(O)CS(C)=O + water (O): -221, -215
- Cc1ccccc1CN + chlorine (ClCl) → NCc1ccccc1CCl + hydrogen chloride (Cl): -118, -115
- Cc1ccccc1CN + chlorine (ClCl) → Cc1c(Cl)cccc1CN + hydrogen chloride (Cl): -123, -121
- Cc1ccccc1CN + methane (C) → methylamine (CN) + Cc1ccccc1C: 15, 8
- Cc1ccccc1CN + chlorine (ClCl) → Cc1cc(Cl)ccc1CN + hydrogen chloride (Cl): -122, -121
- C=NCc1ccc(N)cc1 + chlorine (ClCl) → C=NCc1ccc(N)cc1Cl + hydrogen chloride (Cl): -126, -122
- C=NCc1ccc(N)cc1 + nitric acid (O[N+](=O)[O-]) → C=NCc1ccc(N)c([N+](=O)[O-])c1 + water (O): -138, -131
- C=NCc1ccc(N)cc1 + nitric acid (O[N+](=O)[O-]) → C=NCc1ccc(N)cc1[N+](=O)[O-] + water (O): -122, -113
- C=NCc1ccc(N)cc1 + chlorine (ClCl) → C=NC(Cl)c1ccc(N)cc1 + hydrogen chloride (Cl): -127, -124
- Nc1nc(C(F)(F)F)cs1 + methane (C) → Cc1csc(N)n1 + fluoroform (FC(F)F): 12, 4
- Nc1nc(C(F)(F)F)cs1 + nitric acid (O[N+](=O)[O-]) → Nc1nc(C(F)(F)F)c([N+](=O)[O-])s1 + water (O): -78, -71
- Nc1nc(C(F)(F)F)cs1 + chlorine (ClCl) → Nc1nc(C(F)(F)F)c(Cl)s1 + hydrogen chloride (Cl): -88, -86